Isomers, computed (isolated molecules, 298.15 K):

C12H12ClN (±1 kJ/mol)

isomer: ΔH relative to the lowest isomer listed (kJ/mol)
- C#CC/C(Cc1ccc(Cl)cc1)=N/C: 0
- C#CC/C(Cc1ccc(Cl)cc1)=N\C: 0

C15H19NO3 (±3 kJ/mol)

- Cc1cc(NC(=O)C2CCCCC2)cc(C(=O)O)c1: 0
- CCOc1cc(C(C)(C)C)c2nc(C(C)=O)oc2c1: 156
- COC(=O)O[C@H]1C[C@@H]1CN(C)/C=C/c1ccccc1: 295

C11H11FOS (±1 kJ/mol)

- C=C[C@H](O)S/C=C/c1ccc(F)cc1: 0
- C=C[C@H](O)S/C=C\c1ccc(F)cc1: 2